## Conformers, computed (isolated molecules, atoms numbered as in the SMILES, hydrogens last, ±0.1 kcal/mol)

### O=C(Cc1cc[nH]c1/N=C\C1CCCC1)N1CNC[C@@H](/C=N\O)C1

conformer  shape                                                                                                                            relative energy (kcal/mol)
1          O1-C2-C3-C4 116°; C2-C3-C4-C5 149°; N7-C8-N9-C10 125°; N9-C10-C11-C12 146°; O1-C2-N16-C17 -172°                                  0.00
2          O1-C2-C3-C4 118°; C2-C3-C4-C5 137°; N7-C8-N9-C10 133°; N9-C10-C11-C12 -42°; O1-C2-N16-C17 -9°; hydrogen bond N18-H···O23 2.26 Å  4.77
3          O1-C2-C3-C4 106°; C2-C3-C4-C5 165°; N7-C8-N9-C10 112°; N9-C10-C11-C12 -94°; O1-C2-N16-C17 -167°                                  5.08
4          O1-C2-C3-C4 -14°; C2-C3-C4-C5 120°; N7-C8-N9-C10 136°; N9-C10-C11-C12 125°; O1-C2-N16-C17 -164°                                  6.31
5          O1-C2-C3-C4 -104°; C2-C3-C4-C5 43°; N7-C8-N9-C10 135°; N9-C10-C11-C12 130°; O1-C2-N16-C17 -3°; hydrogen bond N18-H···O23 2.30 Å  6.99

### COC(=O)[C@@]1(C)C[C@@H]2NCCC[C@H]2C[C@@H]1NCc1cncnn1

conformer  shape                                                                                                                                                                                                                                              relative energy (kcal/mol)
1          C1-O2-C3-O4 0°; O2-C3-C5-C6 -80°; C14-C15-N16-C17 68°; C15-N16-C17-C18 175°; N16-C17-C18-C19 -65°; C3 on C5 axial; C6 on C5 equatorial; N9 on C8 equatorial; C12 on C13 equatorial; N16 on C15 axial; C7 on C8 equatorial; C14 on C13 equatorial   0.00
2          C1-O2-C3-O4 1°; O2-C3-C5-C6 76°; C14-C15-N16-C17 125°; C15-N16-C17-C18 -60°; N16-C17-C18-C19 117°; C3 on C5 axial; C6 on C5 equatorial; N9 on C8 equatorial; C12 on C13 equatorial; N16 on C15 axial; C7 on C8 equatorial; C14 on C13 equatorial   0.50
3          C1-O2-C3-O4 0°; O2-C3-C5-C6 79°; C14-C15-N16-C17 141°; C15-N16-C17-C18 -175°; N16-C17-C18-C19 63°; C3 on C5 axial; C6 on C5 equatorial; N9 on C8 equatorial; C12 on C13 equatorial; N16 on C15 axial; C7 on C8 equatorial; C14 on C13 equatorial   0.66
4          C1-O2-C3-O4 0°; O2-C3-C5-C6 76°; C14-C15-N16-C17 139°; C15-N16-C17-C18 166°; N16-C17-C18-C19 146°; C3 on C5 axial; C6 on C5 equatorial; N9 on C8 equatorial; C12 on C13 equatorial; N16 on C15 axial; C7 on C8 equatorial; C14 on C13 equatorial   2.02
5          C1-O2-C3-O4 0°; O2-C3-C5-C6 -71°; C14-C15-N16-C17 -48°; C15-N16-C17-C18 -176°; N16-C17-C18-C19 47°; C3 on C5 axial; C6 on C5 equatorial; N9 on C8 equatorial; C12 on C13 equatorial; N16 on C15 axial; C7 on C8 equatorial; C14 on C13 equatorial  4.70

### COC(=O)[C@@]1(C)C[C@@H]2NCCC[C@H]2C[C@H]1NCc1cncnn1

conformer  shape                                                                                                                                                                                                                                                   relative energy (kcal/mol)
1          C1-O2-C3-O4 0°; O2-C3-C5-C6 100°; C14-C15-N16-C17 -73°; C15-N16-C17-C18 -76°; N16-C17-C18-C19 -51°; C3 on C5 axial; C6 on C5 equatorial; N9 on C8 equatorial; C12 on C13 equatorial; N16 on C15 equatorial; C7 on C8 equatorial; C14 on C13 equatorial  0.00
2          C1-O2-C3-O4 0°; O2-C3-C5-C6 104°; C14-C15-N16-C17 -67°; C15-N16-C17-C18 -168°; N16-C17-C18-C19 51°; C3 on C5 axial; C6 on C5 equatorial; N9 on C8 equatorial; C12 on C13 equatorial; N16 on C15 equatorial; C7 on C8 equatorial; C14 on C13 equatorial  0.68
3          C1-O2-C3-O4 0°; O2-C3-C5-C6 100°; C14-C15-N16-C17 -71°; C15-N16-C17-C18 -75°; N16-C17-C18-C19 -47°; C3 on C5 axial; C6 on C5 equatorial; N9 on C8 equatorial; C12 on C13 equatorial; N16 on C15 equatorial; C7 on C8 equatorial; C14 on C13 equatorial  1.39
4          C1-O2-C3-O4 0°; O2-C3-C5-C6 103°; C14-C15-N16-C17 -63°; C15-N16-C17-C18 84°; N16-C17-C18-C19 -143°; C3 on C5 axial; C6 on C5 equatorial; N9 on C8 equatorial; C12 on C13 equatorial; N16 on C15 equatorial; C7 on C8 equatorial; C14 on C13 equatorial  1.74
5          C1-O2-C3-O4 1°; O2-C3-C5-C6 102°; C14-C15-N16-C17 -67°; C15-N16-C17-C18 -172°; N16-C17-C18-C19 51°; C3 on C5 axial; C6 on C5 equatorial; N9 on C8 equatorial; C12 on C13 equatorial; N16 on C15 equatorial; C7 on C8 equatorial; C14 on C13 equatorial  2.23

### COC(=O)[C@@]1(C)C[C@H]2NCCC[C@@H]2C[C@@H]1NCc1cncnn1

conformer  shape                                                                                                                                                                                                                                                                                   relative energy (kcal/mol)
1          C1-O2-C3-O4 1°; O2-C3-C5-C6 -55°; C14-C15-N16-C17 58°; C15-N16-C17-C18 49°; N16-C17-C18-C19 47°; C3 on C5 equatorial; C6 on C5 axial; N9 on C8 equatorial; C12 on C13 equatorial; N16 on C15 equatorial; C7 on C8 equatorial; C14 on C13 equatorial; hydrogen bond N16-H···O4 2.21 Å    0.00
2          C1-O2-C3-O4 0°; O2-C3-C5-C6 -58°; C14-C15-N16-C17 57°; C15-N16-C17-C18 -93°; N16-C17-C18-C19 -36°; C3 on C5 equatorial; C6 on C5 axial; N9 on C8 equatorial; C12 on C13 equatorial; N16 on C15 equatorial; C7 on C8 equatorial; C14 on C13 equatorial; hydrogen bond N16-H···O4 2.16 Å  0.14
3          C1-O2-C3-O4 0°; O2-C3-C5-C6 -19°; C14-C15-N16-C17 76°; C15-N16-C17-C18 168°; N16-C17-C18-C19 -60°; C3 on C5 equatorial; C6 on C5 axial; N9 on C8 equatorial; C12 on C13 equatorial; N16 on C15 equatorial; C7 on C8 equatorial; C14 on C13 equatorial                                   0.62
4          C1-O2-C3-O4 0°; O2-C3-C5-C6 -25°; C14-C15-N16-C17 83°; C15-N16-C17-C18 171°; N16-C17-C18-C19 -63°; C3 on C5 equatorial; C6 on C5 axial; N9 on C8 equatorial; C12 on C13 equatorial; N16 on C15 equatorial; C7 on C8 equatorial; C14 on C13 equatorial                                   0.68
5          C1-O2-C3-O4 3°; O2-C3-C5-C6 10°; C14-C15-N16-C17 93°; C15-N16-C17-C18 65°; N16-C17-C18-C19 74°; C3 on C5 equatorial; C6 on C5 axial; N9 on C8 equatorial; C12 on C13 equatorial; N16 on C15 equatorial; C7 on C8 equatorial; C14 on C13 equatorial                                      1.44

### COC(=O)[C@@]1(C)C[C@H]2NCCC[C@@H]2C[C@H]1NCc1cncnn1

conformer  shape                                                                                                                                                                                                                                                relative energy (kcal/mol)
1          C1-O2-C3-O4 -3°; O2-C3-C5-C6 62°; C14-C15-N16-C17 -67°; C15-N16-C17-C18 -170°; N16-C17-C18-C19 55°; C3 on C5 equatorial; C6 on C5 axial; N9 on C8 equatorial; C12 on C13 equatorial; N16 on C15 axial; C7 on C8 equatorial; C14 on C13 equatorial    0.00
2          C1-O2-C3-O4 1°; O2-C3-C5-C6 -107°; C14-C15-N16-C17 -115°; C15-N16-C17-C18 61°; N16-C17-C18-C19 -124°; C3 on C5 equatorial; C6 on C5 axial; N9 on C8 equatorial; C12 on C13 equatorial; N16 on C15 axial; C7 on C8 equatorial; C14 on C13 equatorial  0.62
3          C1-O2-C3-O4 -4°; O2-C3-C5-C6 65°; C14-C15-N16-C17 -78°; C15-N16-C17-C18 72°; N16-C17-C18-C19 -132°; C3 on C5 equatorial; C6 on C5 axial; N9 on C8 equatorial; C12 on C13 equatorial; N16 on C15 axial; C7 on C8 equatorial; C14 on C13 equatorial    0.76
4          C1-O2-C3-O4 -6°; O2-C3-C5-C6 63°; C14-C15-N16-C17 -76°; C15-N16-C17-C18 -73°; N16-C17-C18-C19 102°; C3 on C5 equatorial; C6 on C5 axial; N9 on C8 equatorial; C12 on C13 equatorial; N16 on C15 axial; C7 on C8 equatorial; C14 on C13 equatorial    0.80
5          C1-O2-C3-O4 0°; O2-C3-C5-C6 48°; C14-C15-N16-C17 -135°; C15-N16-C17-C18 -166°; N16-C17-C18-C19 55°; C3 on C5 equatorial; C6 on C5 axial; N9 on C8 equatorial; C12 on C13 equatorial; N16 on C15 axial; C7 on C8 equatorial; C14 on C13 equatorial    1.01

### CC(=O)[C@@](O)(c1csc(/C=N/O)c1)c1nnc[nH]1

conformer  shape                                                                                                                                                              relative energy (kcal/mol)
1          C1-C2-C4-O5 -175°; C2-C4-O5-H22 -3°; C2-C4-C6-C7 98°; S8-C9-C10-N11 -1°; C10-N11-O12-H25 -180°; hydrogen bond O5-H···O3 1.88 Å                                     0.00
2          C1-C2-C4-O5 -175°; C2-C4-O5-H22 -2°; C2-C4-C6-C7 97°; S8-C9-C10-N11 180°; C10-N11-O12-H25 -180°; hydrogen bond O5-H···O3 1.88 Å                                    1.48
3          C1-C2-C4-O5 -175°; C2-C4-O5-H22 -4°; C2-C4-C6-C7 -95°; S8-C9-C10-N11 178°; C10-N11-O12-H25 -180°; hydrogen bond O5-H···O3 1.87 Å                                   1.89
4          C1-C2-C4-O5 -23°; C2-C4-O5-H22 -137°; C2-C4-C6-C7 -123°; S8-C9-C10-N11 0°; C10-N11-O12-H25 180°; hydrogen bond O5-H···N15 2.05 Å; hydrogen bond N18-H···O3 2.21 Å  2.17
5          C1-C2-C4-O5 -19°; C2-C4-O5-H22 -129°; C2-C4-C6-C7 21°; S8-C9-C10-N11 0°; C10-N11-O12-H25 180°; hydrogen bond O5-H···N15 2.03 Å                                     2.43